## Calculated geometry of CC(=O)OCNC(=O)OC[N+](=O)[O-], C5H8N2O6 (isolated molecules, Å, at the energy minimum)

21
CC(=O)OCNC(=O)OC[N+](=O)[O-] C5H8N2O6
C 0.574 2.909 2.681
C -0.315 1.855 2.100
O -0.813 0.940 2.709
O -0.489 2.032 0.775
C -1.343 1.054 0.161
N -0.761 -0.241 0.120
C -0.014 -0.633 -0.935
O 0.155 -0.035 -1.964
O 0.549 -1.856 -0.666
C 1.183 -2.432 -1.751
N 0.182 -3.091 -2.675
O -1.001 -2.965 -2.438
O 0.681 -3.703 -3.603
H 0.545 2.850 3.762
H 1.592 2.742 2.332
H 0.263 3.892 2.338
H -1.491 1.408 -0.852
H -2.276 1.013 0.715
H -0.757 -0.800 0.955
H 1.709 -1.713 -2.370
H 1.827 -3.226 -1.395

Rotational constants (GHz): 2.566, 0.306, 0.305